Geometry, computed (gas phase, Å, at the energy minimum)

**CC/C(O)=C\C(=O)OC, C6H10O3**

19
CC/C(O)=C\C(=O)OC
H 1.467 0.636 2.483
C -1.019 -0.252 -0.545
H 3.146 0.386 0.611
H 0.694 3.074 0.334
O -2.032 -0.085 -1.423
H -1.974 -1.969 -2.292
H -3.102 -1.797 -0.940
C -0.418 1.040 -0.225
O -0.697 -1.341 -0.124
H 2.940 -1.114 1.518
C -2.680 -1.299 -1.809
H -3.462 -1.004 -2.499
C 2.441 -0.406 0.859
C 1.196 0.163 1.539
H 2.163 -0.928 -0.055
H 0.485 -0.634 1.728
C 0.553 1.209 0.691
H -0.795 1.892 -0.775
O 1.096 2.429 0.924

Rotational constants (GHz): 3.184, 0.918, 0.752

**CC/C(O)=C\COC, C6H12O2**

20
CC/C(O)=C\COC
H -1.373 -0.752 0.723
H 0.475 1.837 -0.544
C -1.722 -0.580 -1.401
H -1.405 -1.058 -2.325
O 1.221 1.747 1.394
H 1.824 -1.893 -1.407
H 1.560 0.118 2.499
H 2.361 -0.570 0.246
C 0.949 0.374 1.635
H 0.595 3.362 0.362
C -1.045 -1.231 -0.196
H -2.805 -0.666 -1.324
C 1.301 -0.505 0.479
O 0.867 -1.952 -1.347
C 0.352 2.305 0.436
H -1.469 0.477 -1.460
C 0.445 -1.182 -0.296
H -0.694 2.198 0.745
H -1.338 -2.281 -0.138
H -0.101 0.253 1.919

Rotational constants (GHz): 2.903, 1.267, 1.039